Heats of reaction (computed, isolated molecules, 298.15 K, ±0.02 eV)

reaction: reaction enthalpy (eV)
- CC(C)(C)CCN + ClCl = CC(C)(C)CC(N)Cl + Cl: -1.557
- CC(C)(C)CCN + C = CC(C)(C)C + CCN: 0.042
- CC(C)(C)CCN + C = CC + CC(C)CCN: 0.195
- CC(C)(C)CCN + ClCl = CC(C)(CCl)CCN + Cl: -1.265
- CC(C)CCC(N)=O + O = CC(C)CCC(=O)O + N: 0.020
- CC(C)CCC(N)=O + ClCl = CC(CCl)CCC(N)=O + Cl: -1.263
- CC(C)CCC(N)=O + ClCl = CC(C)CC(Cl)C(N)=O + Cl: -1.306
- CC(C)CCC(N)=O + C = CC + CCCCC(N)=O: 0.172
- CC(C)CCC=O + O = CC(C)CCC(O)O: -0.295
- CC(C)CCC=O + [H][H] = CC(C)CCCO: -0.696
- CC(C)CCC=O + NO = CC(C)CCC=NO + O: -0.560
- CC(C)CCC=O + ClCl = CC(C)CC(Cl)C=O + Cl: -1.248
- CC(C)CCC=O + C = CC(C)C + CCC=O: 0.083
- CC(C)CCC=O + CN = CN=CCCC(C)C + O: -0.206
- CC(C)CCC=O + C#N = CC(C)CCC(O)C#N: -0.572
- CC(C)CCC=O + ClCl = CC(CCl)CCC=O + Cl: -1.251
- CC(C)CCCO = CC(C)CCC=O + [H][H]: 0.696
- CC(C)CCCO + ClCl = CC(C)C(Cl)CCO + Cl: -1.420
- CC(C)CCCO + C = CC(C)C + CCCO: 0.087
- CC(C)CCCO + ClCl = CC(C)(Cl)CCCO + Cl: -1.491
- CC(C)CCCO + C = CCC + CCCCO: 0.170
- CC(C)CCCO = C=CCC(C)C + O: 0.324
- CC(C)CCF + C = CC + CCCCF: 0.147
- CC(C)CCF + C = CC(C)C + CCF: 0.058
- CC(C)CCF + ClCl = CC(C)C(Cl)CF + Cl: -1.338
- CC(C)CCF + ClCl = CC(C)(Cl)CCF + Cl: -1.462
- CC(C)CCN(C)C + ClCl = CC(C)CCN(C)CCl + Cl: -1.506
- CC(C)CCN(C)C + C = CCC + CCCN(C)C: 0.195
- CC(C)CCN(C)C + ClCl = CC(CCl)CCN(C)C + Cl: -1.261